Tautomeric equilibria (calculated, gas phase, 298.15 K, ±0.014 eV)

tautomer A,tautomer B,ΔH (A to B) (eV),ΔG (A to B) (eV)
N=c1[nH]nc(O)[nH]1,Nc1n[nH]c(O)n1,-0.608,-0.607
N=c1[nH][nH]c(=O)[nH]1,Nc1n[nH]c(O)n1,-0.207,-0.219
Nc1nc(=O)[nH][nH]1,Nc1n[nH]c(O)n1,-0.128,-0.141
Nc1n[nH]c(=O)[nH]1,Nc1n[nH]c(O)n1,0.225,0.242